Conformers (computed, isolated molecules, atoms numbered as in the SMILES, hydrogens last, ±0.1 kcal/mol)

CCCOCC(C)=O:

conformer	shape	relative energy (kcal/mol)
1	C1-C2-C3-O4 -61°; C2-C3-O4-C5 -180°; C3-O4-C5-C6 -175°; O4-C5-C6-C7 12°	0.00
2	C1-C2-C3-O4 -178°; C2-C3-O4-C5 -179°; C3-O4-C5-C6 -177°; O4-C5-C6-C7 5°	0.20
3	C1-C2-C3-O4 64°; C2-C3-O4-C5 -177°; C3-O4-C5-C6 75°; O4-C5-C6-C7 34°	0.39
4	C1-C2-C3-O4 -64°; C2-C3-O4-C5 178°; C3-O4-C5-C6 -76°; O4-C5-C6-C7 -177°	1.07
5	C1-C2-C3-O4 63°; C2-C3-O4-C5 -177°; C3-O4-C5-C6 -76°; O4-C5-C6-C7 -177°	1.17

COC(=O)S[C@@]1(Nc2cc(S(N)(=O)=O)cnn2)N[C@@H]1[N+](=O)[O-]:

conformer	shape	relative energy (kcal/mol)
1	C1-O2-C3-O4 0°; O2-C3-S5-C6 178°; C3-S5-C6-N7 60°; S5-C6-N7-C8 73°; C6-N7-C8-C9 -162°; hydrogen bond N7-H···O4 2.15 Å	0.00
2	C1-O2-C3-O4 0°; O2-C3-S5-C6 -179°; C3-S5-C6-N7 63°; S5-C6-N7-C8 63°; C6-N7-C8-C9 25°; hydrogen bond N7-H···O4 2.30 Å; hydrogen bond N18-H···O21 2.20 Å	0.78
3	C1-O2-C3-O4 0°; O2-C3-S5-C6 175°; C3-S5-C6-N7 -91°; S5-C6-N7-C8 -74°; C6-N7-C8-C9 -169°	1.22
4	C1-O2-C3-O4 -1°; O2-C3-S5-C6 2°; C3-S5-C6-N7 67°; S5-C6-N7-C8 61°; C6-N7-C8-C9 25°	2.93
5	C1-O2-C3-O4 1°; O2-C3-S5-C6 -179°; C3-S5-C6-N7 -172°; S5-C6-N7-C8 85°; C6-N7-C8-C9 -5°; hydrogen bond N18-H···O4 2.08 Å	4.46

COC(=O)S[C@@]1(Nc2cc(S(N)(=O)=O)cnn2)N[C@H]1[N+](=O)[O-]:

conformer	shape	relative energy (kcal/mol)
1	C1-O2-C3-O4 3°; O2-C3-S5-C6 170°; C3-S5-C6-N7 -115°; S5-C6-N7-C8 63°; C6-N7-C8-C9 23°; hydrogen bond N18-H···O4 2.08 Å	0.00
2	C1-O2-C3-O4 1°; O2-C3-S5-C6 176°; C3-S5-C6-N7 59°; S5-C6-N7-C8 69°; C6-N7-C8-C9 -157°; hydrogen bond N7-H···O4 2.12 Å	1.20
3	C1-O2-C3-O4 1°; O2-C3-S5-C6 -179°; C3-S5-C6-N7 61°; S5-C6-N7-C8 58°; C6-N7-C8-C9 28°; hydrogen bond N7-H···O4 2.27 Å	1.60
4	C1-O2-C3-O4 1°; O2-C3-S5-C6 -179°; C3-S5-C6-N7 61°; S5-C6-N7-C8 58°; C6-N7-C8-C9 27°; hydrogen bond N7-H···O4 2.26 Å	2.06
5	C1-O2-C3-O4 -3°; O2-C3-S5-C6 0°; C3-S5-C6-N7 69°; S5-C6-N7-C8 62°; C6-N7-C8-C9 31°	2.16

COCOC(=O)/C=C/SC:

conformer	shape	relative energy (kcal/mol)
1	C1-O2-C3-O4 -71°; O2-C3-O4-C5 180°; C3-O4-C5-O6 1°; O4-C5-C7-C8 -180°; C7-C8-S9-C10 179°	0.00
2	C1-O2-C3-O4 -71°; O2-C3-O4-C5 -179°; C3-O4-C5-O6 0°; O4-C5-C7-C8 -179°; C7-C8-S9-C10 -175°	0.01
3	C1-O2-C3-O4 67°; O2-C3-O4-C5 84°; C3-O4-C5-O6 6°; O4-C5-C7-C8 0°; C7-C8-S9-C10 173°	0.50
4	C1-O2-C3-O4 -72°; O2-C3-O4-C5 178°; C3-O4-C5-O6 -1°; O4-C5-C7-C8 -3°; C7-C8-S9-C10 178°	0.71

COCOC(=O)/C=C\SC:

conformer	shape	relative energy (kcal/mol)
1	C1-O2-C3-O4 -75°; O2-C3-O4-C5 101°; C3-O4-C5-O6 0°; O4-C5-C7-C8 179°; C7-C8-S9-C10 180°	0.00
2	C1-O2-C3-O4 -70°; O2-C3-O4-C5 178°; C3-O4-C5-O6 1°; O4-C5-C7-C8 178°; C7-C8-S9-C10 -178°	0.71
3	C1-O2-C3-O4 69°; O2-C3-O4-C5 179°; C3-O4-C5-O6 -2°; O4-C5-C7-C8 -2°; C7-C8-S9-C10 -179°	1.58

CS(=O)(=O)[C@@H]1C[C@@H]1/C=C/B(O)O:

conformer	shape	relative energy (kcal/mol)
1	C1-S2-C5-C6 141°; C6-C7-C8-C9 153°; C8-C9-B10-O11 -2°; C9-B10-O11-H22 0°; C9-B10-O12-H23 180°	0.00
2	C1-S2-C5-C6 -89°; C6-C7-C8-C9 150°; C8-C9-B10-O11 9°; C9-B10-O11-H22 -178°; C9-B10-O12-H23 1°	2.45
3	C1-S2-C5-C6 142°; C6-C7-C8-C9 152°; C8-C9-B10-O11 -6°; C9-B10-O11-H22 -1°; C9-B10-O12-H23 -1°	2.54
4	C1-S2-C5-C6 -89°; C6-C7-C8-C9 150°; C8-C9-B10-O11 162°; C9-B10-O11-H22 -1°; C9-B10-O12-H23 -6°	3.73
5	C1-S2-C5-C6 -88°; C6-C7-C8-C9 45°; C8-C9-B10-O11 -141°; C9-B10-O11-H22 3°; C9-B10-O12-H23 7°	5.86